Computed bond strengths (isolated molecules, 298.15 K, machine-learned potential, ±0.5 kcal/mol)

C#Cc1nccs1

| bond | radicals formed | bond dissociation enthalpy (kcal/mol) |
| --- | --- | --- |
| C-C | [C]#C + [c]1nccs1 | 136.7 |
| C-H | [C]#Cc1nccs1 + [H] (hydrogen atom) | 130.9 |
| C-H | C#Cc1n[c]cs1 + [H] (hydrogen atom) | 114.6 |
| C-H | C#Cc1nc[c]s1 + [H] (hydrogen atom) | 118.4 |

C=Cc1csc(-c2ccccc2)n1

| bond | radicals formed | bond dissociation enthalpy (kcal/mol) |
| --- | --- | --- |
| C-C | [CH]=C (vinyl radical) + [c]1csc(-c2ccccc2)n1 | 119.7 |
| C-C | C=Cc1cs[c]n1 + [c]1ccccc1 (phenyl radical) | 119.2 |
| C-H | [CH]=Cc1csc(-c2ccccc2)n1 + [H] (hydrogen atom) | 112.5 |
| C-H | C=[C]c1csc(-c2ccccc2)n1 + [H] (hydrogen atom) | 106.6 |
| C-H | C=Cc1[c]sc(-c2ccccc2)n1 + [H] (hydrogen atom) | 118.5 |
| C-H | C=Cc1csc(-c2[c]cccc2)n1 + [H] (hydrogen atom) | 112.4 |
| C-H | C=Cc1csc(-c2c[c]ccc2)n1 + [H] (hydrogen atom) | 112.7 |
| C-H | C=Cc1csc(-c2cc[c]cc2)n1 + [H] (hydrogen atom) | 113.0 |

C=Cc1csc(Br)n1

| bond | radicals formed | bond dissociation enthalpy (kcal/mol) |
| --- | --- | --- |
| C-C | [CH]=C (vinyl radical) + Brc1n[c]cs1 | 120.3 |
| C-Br | C=Cc1cs[c]n1 + [Br] (bromine atom) | 78.2 |
| C-H | [CH]=Cc1csc(Br)n1 + [H] (hydrogen atom) | 112.7 |
| C-H | C=[C]c1csc(Br)n1 + [H] (hydrogen atom) | 106.8 |
| C-H | C=Cc1[c]sc(Br)n1 + [H] (hydrogen atom) | 118.4 |

C=Cc1csc(C(F)(F)F)n1

| bond | radicals formed | bond dissociation enthalpy (kcal/mol) |
| --- | --- | --- |
| C-C | [CH]=C (vinyl radical) + FC(F)(F)c1n[c]cs1 | 119.9 |
| C-C | C=Cc1cs[c]n1 + F[C](F)F | 104.5 |
| C-F | C=Cc1csc([C](F)F)n1 + [F] (fluorine atom) | 116.2 |
| C-H | [CH]=Cc1csc(C(F)(F)F)n1 + [H] (hydrogen atom) | 112.7 |
| C-H | C=[C]c1csc(C(F)(F)F)n1 + [H] (hydrogen atom) | 106.8 |
| C-H | C=Cc1[c]sc(C(F)(F)F)n1 + [H] (hydrogen atom) | 118.9 |